Conformers of CC(=O)c1ccc2cccc(C(=O)O)c2c1, calculated (gas phase, atoms numbered as in the SMILES, hydrogens last, machine-learned potential, ±0.4 kJ/mol)

{"conformer": "1", "shape": "C1-C2-C4-C5 179°; C10-C11-C12-O13 165°; C11-C12-O14-H25 178°", "relative_energy_kj_per_mol": 0.0}
{"conformer": "2", "shape": "C1-C2-C4-C5 180°; C10-C11-C12-O13 22°; C11-C12-O14-H25 178°", "relative_energy_kj_per_mol": 7.4}
{"conformer": "3", "shape": "C1-C2-C4-C5 6°; C10-C11-C12-O13 -158°; C11-C12-O14-H25 -178°", "relative_energy_kj_per_mol": 9.5}
{"conformer": "4", "shape": "C1-C2-C4-C5 1°; C10-C11-C12-O13 25°; C11-C12-O14-H25 179°", "relative_energy_kj_per_mol": 12.0}
{"conformer": "5", "shape": "C1-C2-C4-C5 -176°; C10-C11-C12-O13 140°; C11-C12-O14-H25 -8°", "relative_energy_kj_per_mol": 21.3}